Enthalpies of homolysis (computed, gas phase, 298.15 K, ±2 kJ/mol)

**COC1CCN(O)C1**

bond  radicals formed                        enthalpy of homolysis (kJ/mol)
C-O   methyl radical, [CH3] + [O]C1CCN(O)C1  339.3
C-O   methoxy radical, C[O] + ON1C[CH]CC1    355.9
N-O   COC1CC[N]C1 + hydroxyl radical, [OH]   253.9
C-H   [CH2]OC1CCN(O)C1 + hydrogen atom, [H]  400.3
C-H   CO[C]1CCN(O)C1 + hydrogen atom, [H]    398.5
C-H   COC1[CH]CN(O)C1 + hydrogen atom, [H]   416.7
C-H   COC1C[CH]N(O)C1 + hydrogen atom, [H]   394.5
O-H   COC1CCN([O])C1 + hydrogen atom, [H]    307.2
C-H   COC1[CH]N(O)CC1 + hydrogen atom, [H]   392.5

**COC1CCN(OC)C1**

bond  radicals formed                         enthalpy of homolysis (kJ/mol)
C-O   methyl radical, [CH3] + CON1CCC([O])C1  344.8
C-O   methoxy radical, C[O] + CON1C[CH]CC1    356.2
N-O   COC1CC[N]C1 + methoxy radical, C[O]     221.2
C-O   COC1CCN([O])C1 + methyl radical, [CH3]  220.5
C-H   [CH2]OC1CCN(OC)C1 + hydrogen atom, [H]  400.3
C-H   CO[C]1CCN(OC)C1 + hydrogen atom, [H]    399.4
C-H   COC1[CH]CN(OC)C1 + hydrogen atom, [H]   416.5
C-H   COC1C[CH]N(OC)C1 + hydrogen atom, [H]   396.4
C-H   [CH2]ON1CCC(OC)C1 + hydrogen atom, [H]  402.6
C-H   COC1[CH]N(OC)CC1 + hydrogen atom, [H]   392.8

**COC1CCN(SC)C1**

bond  radicals formed                         enthalpy of homolysis (kJ/mol)
C-O   methyl radical, [CH3] + CSN1CCC([O])C1  346.7
C-O   methoxy radical, C[O] + CSN1C[CH]CC1    355.3
N-S   COC1CC[N]C1 + C[S]                      250.6
C-S   COC1CCN([S])C1 + methyl radical, [CH3]  235.0
C-H   [CH2]OC1CCN(SC)C1 + hydrogen atom, [H]  401.1
C-H   CO[C]1CCN(SC)C1 + hydrogen atom, [H]    402.2
C-H   COC1[CH]CN(SC)C1 + hydrogen atom, [H]   415.5
C-H   COC1C[CH]N(SC)C1 + hydrogen atom, [H]   383.1
C-H   [CH2]SN1CCC(OC)C1 + hydrogen atom, [H]  393.7
C-H   COC1[CH]N(SC)CC1 + hydrogen atom, [H]   373.4

**CON1CCC(C=O)C1**

bond  radicals formed                          enthalpy of homolysis (kJ/mol)
C-O   methyl radical, [CH3] + [O]N1CCC(C=O)C1  227.5
N-O   methoxy radical, C[O] + O=CC1CC[N]C1     219.6
C-C   CON1C[CH]CC1 + formyl radical, [CH]=O    342.5
C-H   [CH2]ON1CCC(C=O)C1 + hydrogen atom, [H]  404.2
C-H   CON1[CH]CC(C=O)C1 + hydrogen atom, [H]   397.4
C-H   CON1C[CH]C(C=O)C1 + hydrogen atom, [H]   413.7
C-H   CON1CC[C](C=O)C1 + hydrogen atom, [H]    366.6
C-H   CON1CCC([C]=O)C1 + hydrogen atom, [H]    373.6
C-H   CON1[CH]C(C=O)CC1 + hydrogen atom, [H]   395.2